# Computed geometry (isolated molecules, Å, at the energy minimum)

19
C5H9F2NO2
H -1.5142 1.8147 -1.9579
H 2.4362 -1.2882 0.0782
O 0.9355 1.7503 -1.5219
H -0.3360 -0.7775 -0.7303
C 1.6811 -1.5334 0.8266
O 0.8736 -2.6195 0.3911
H -1.6894 0.7077 0.8771
C -1.0693 1.0995 0.0705
F -3.0063 2.1600 -0.6945
C 0.0426 0.1093 -0.2167
F -2.5488 0.1804 -1.5044
H -0.6556 2.0550 0.3927
H 1.4460 -3.3411 0.1294
N 1.1124 0.6245 -1.1217
C 0.7599 -0.3536 1.0534
C -1.9875 1.3536 -1.0956
H 0.0032 -0.6386 1.7846
H 1.3301 0.4770 1.4758
H 2.1866 -1.7800 1.7635
SMILES: O=N[C@@H](CCO)CC(F)F

20
C5H11NO3
H 1.5467 -1.8768 -1.3875
H 1.1706 -3.8022 -0.1889
H -2.2904 2.5120 0.7114
O 0.4215 0.8244 -2.2577
N -0.2488 0.0676 -1.5958
O 1.8481 -3.2226 0.1630
H 0.3770 -1.3683 1.3860
H -0.5442 -1.9512 0.0021
C -1.3521 2.1705 0.2672
C 1.5862 -1.9067 -0.2948
H -0.2839 3.7686 0.6017
H 2.4405 -1.3079 0.0181
H -1.0816 0.5420 1.6139
H -1.3969 2.3608 -0.8086
H -2.0638 0.1515 0.2030
C -1.1761 0.6920 0.5379
H 0.9267 0.7379 0.0202
O -0.2456 2.8443 0.8505
C 0.0563 0.0994 -0.1398
C 0.3099 -1.3353 0.2980
SMILES: O=NC(CCO)CCO

25
C10H11NO3
H -2.0302 -1.2526 3.2268
H -0.3272 -0.8413 -1.2162
C 0.0313 0.4246 1.1081
H -3.6377 0.4309 2.3832
H 2.6993 -0.7841 -0.7361
C 1.6770 -0.8090 -0.3609
C -0.8827 1.3692 0.6444
C 1.4387 0.3816 0.5751
H 0.2974 -1.2563 2.4169
C -1.7132 -0.5175 2.5006
O 1.9181 0.9699 -2.5983
H -0.0029 1.3047 -3.7918
H 2.1448 0.3089 1.4036
N 0.8276 -2.0526 -2.4220
C 0.7202 -0.8248 -1.5278
H 1.5557 -1.7424 0.1889
O 1.6100 -2.8685 -2.0198
C -2.6172 0.4294 2.0279
H 1.6622 1.3091 0.0477
C 0.8985 0.3463 -2.4703
H -2.8926 2.1153 0.7290
H -0.5604 2.1097 -0.0773
C -2.1985 1.3742 1.0993
C -0.4013 -0.5182 2.0428
O -0.2170 0.5934 -3.1740
SMILES: O=N[C@@H](CCc1ccccc1)C(=O)O